## Proton affinities, calculated (gas phase, 298.15 K, machine-learned potential, ±0.02 eV)

### CS(=O)C(O)CC(=O)CC1CCC1

ion formed: atom; proton affinity (eV)
CS(=[OH+])C(O)CC(=O)CC1CCC1: O; 9.382

### CS(=O)C(O)CC(=O)Cc1ccc(Cl)cc1

CS(=[OH+])C(O)CC(=O)Cc1ccc(Cl)cc1: O; 9.453

### CS(=O)CC(=O)CC(N)O

CS(=O)CC(=O)CC([NH3+])O: N; 9.931

### CSC(O)CC(=O)CCN

CSC(O)CC(=O)CC[NH3+]: N; 9.809
C[SH+]C(O)CC(=O)CCN: S; 9.053

### CSC(O)CC(=O)CS(C)=O

CSC(O)CC(=O)CS(C)=[OH+]: O; 9.401
C[SH+]C(O)CC(=O)CS(C)=O: S; 9.115

### CSCC(=O)CC(O)C#N

C[SH+]CC(=O)CC(O)C#N: S; 8.625
CSCC(=[OH+])CC(O)C#N: O; 8.564
CSCC(=O)CC(O)C#[NH+]: N; 8.437

### CSCC(=O)CC(O)[SiH3]

CSCC(=[OH+])CC(O)[SiH3]: O; 9.119
C[SH+]CC(=O)CC(O)[SiH3]: S; 8.859

### CSCC(=O)CC(O)c1ccc([N+](=O)[O-])cc1

CSCC(=[OH+])CC(O)c1ccc([N+](=O)[O-])cc1: O; 8.828
C[SH+]CC(=O)CC(O)c1ccc([N+](=O)[O-])cc1: S; 8.720

### CSCC(=O)CCO

CSCC(=[OH+])CCO: O; 9.115
C[SH+]CC(=O)CCO: S; 8.875

### C[Si](C)(C)C(O)CC(=O)Cc1ccc(N)cc1

C[Si](C)(C)C(O)CC(=[OH+])Cc1ccc(N)cc1: O; 9.516
C[Si](C)(C)C(O)CC(=O)Cc1ccc([NH3+])cc1: N; 9.214

### C[Si](C)(C)CC(=O)CC(O)C=O

C[Si](C)(C)CC(=[OH+])CC(O)C=O: O; 9.203

### C[Si](C)(C)CC(=O)CC(O)Cc1ccccc1

C[Si](C)(C)CC(=[OH+])CC(O)Cc1ccccc1: O; 9.553